# Calculated conformers (gas phase, atoms numbered as in the SMILES, hydrogens last, machine-learned potential, ±0.4 kJ/mol)

## CCC/C(=N/O)c1cccs1

conformer: shape | ΔE (kJ/mol)
1: C1-C2-C3-C4 60°; C2-C3-C4-N5 -106°; C4-N5-O6-H19 180°; C3-C4-C7-C8 7° | 0.0
2: C1-C2-C3-C4 178°; C2-C3-C4-N5 103°; C4-N5-O6-H19 -177°; C3-C4-C7-C8 164° | 4.2
3: C1-C2-C3-C4 -61°; C2-C3-C4-N5 107°; C4-N5-O6-H19 -177°; C3-C4-C7-C8 161° | 4.5

## CCC/C(Br)=N/O

1: C1-C2-C3-C4 60°; C2-C3-C4-Br5 63°; C4-N6-O7-H15 180° | 0.0
2: C1-C2-C3-C4 -178°; C2-C3-C4-Br5 68°; C4-N6-O7-H15 -180° | 1.3
3: C1-C2-C3-C4 60°; C2-C3-C4-Br5 64°; C4-N6-O7-H15 0° | 5.0
4: C1-C2-C3-C4 -179°; C2-C3-C4-Br5 69°; C4-N6-O7-H15 0° | 6.1
5: C1-C2-C3-C4 -62°; C2-C3-C4-Br5 95°; C4-N6-O7-H15 179° | 7.9

## CCC/C(C)=N/O

1: C1-C2-C3-C4 65°; C2-C3-C4-C5 64°; C4-N6-O7-H18 179° | 0.0
2: C1-C2-C3-C4 177°; C2-C3-C4-C5 -67°; C4-N6-O7-H18 -179° | 0.4
3: C1-C2-C3-C4 180°; C2-C3-C4-C5 -180°; C4-N6-O7-H18 180° | 1.6
4: C1-C2-C3-C4 -61°; C2-C3-C4-C5 85°; C4-N6-O7-H18 179° | 5.5

## CCC/C(C)=N\O

1: C1-C2-C3-C4 179°; C2-C3-C4-C5 -93°; C4-N6-O7-H18 178° | 0.0
2: C1-C2-C3-C4 64°; C2-C3-C4-C5 77°; C4-N6-O7-H18 -178° | 1.2
3: C1-C2-C3-C4 -61°; C2-C3-C4-C5 103°; C4-N6-O7-H18 -178° | 1.7

## CCC/C(CC#N)=N/O

1: C1-C2-C3-C4 63°; C2-C3-C4-C5 66°; C3-C4-C5-C6 20°; C4-N8-O9-H19 178° | 0.0
2: C1-C2-C3-C4 64°; C2-C3-C4-C5 64°; C3-C4-C5-C6 -96°; C4-N8-O9-H19 -180° | 2.5
3: C1-C2-C3-C4 179°; C2-C3-C4-C5 -63°; C3-C4-C5-C6 97°; C4-N8-O9-H19 180° | 4.2

## CCC/C(CC#N)=N\O

1: C1-C2-C3-C4 179°; C2-C3-C4-C5 101°; C3-C4-C5-C6 -54°; C4-N8-O9-H19 -179° | 0.0
2: C1-C2-C3-C4 -179°; C2-C3-C4-C5 94°; C3-C4-C5-C6 62°; C4-N8-O9-H19 -178° | 0.9
3: C1-C2-C3-C4 62°; C2-C3-C4-C5 69°; C3-C4-C5-C6 55°; C4-N8-O9-H19 -178° | 1.4
4: C1-C2-C3-C4 59°; C2-C3-C4-C5 -103°; C3-C4-C5-C6 -59°; C4-N8-O9-H19 177° | 2.3